Reaction energies (computed, isolated molecules, 298.15 K, ±2 kJ/mol):

| reaction | type | heat of reaction (kJ/mol) | Gibbs energy of reaction (kJ/mol) | log10 K |
| --- | --- | --- | --- | --- |
| NCC(=O)OCC1CC1 + hydrogen, [H][H] → CCCCOC(=O)CN | opening of the three-membered ring with hydrogen | -151.6 | -120.2 | 21.1 |
| NCC(=O)OCC1CC1 + methane, C → methylcyclopropane, CC1CC1 + COC(=O)CN | exchange of groups with methane | 23.1 | 14.0 | -2.5 |
| CC(=N)C1CO1 + hydrogen, [H][H] → CC(N)C1CO1 | hydrogenation of the C=N bond | -88.0 | -50.0 | 8.8 |
| CC(=N)C1CO1 + water, O → CC(=N)C(O)CO | opening of the epoxide with water | -106.7 | -60.2 | 10.5 |
| C=CCCC(O)(F)C#N + 1,3-butadiene, C=CC=C → N#CC(O)(F)CCC1CC=CCC1 | Diels-Alder reaction with 1,3-butadiene | -166.9 | -103.1 | 18.1 |
| C=CCCC(O)(F)C#N + hydrogen, [H][H] → CCCCC(O)(F)C#N | hydrogenation of the C=C bond | -128.3 | -92.4 | 16.2 |
| OCC(Br)B(O)O → O=CC(Br)B(O)O + hydrogen, [H][H] | loss of hydrogen from the alcohol | 85.9 | 47.4 | -8.3 |
| OCC(Br)B(O)O + methane, C → CC(Br)B(O)O + methanol, CO | exchange of groups with methane | 34.5 | 23.4 | -4.1 |
| CN(C)C(=O)CC=O + water, O → dimethylamine, CNC + O=CCC(=O)O | hydrolysis of the C(=O)-N bond | 30.6 | 26.4 | -4.6 |
| CN(C)C(=O)CC=O + hydrogen peroxide, OO → CN(C)C(=O)CC(=O)O + water, O | oxidation of the C(=O)-H group with hydrogen peroxide | -377.2 | -369.5 | 64.7 |
| FC(F)(F)n1cccc1 + nitric acid, O[N+](=O)[O-] → O=[N+]([O-])c1ccn(C(F)(F)F)c1 + water, O | nitration of the aromatic ring with nitric acid | -117.2 | -111.2 | 19.5 |
| FC(F)(F)n1cccc1 + chlorine, ClCl → FC(F)(F)n1ccc(Cl)c1 + hydrogen chloride, Cl | chlorination of the aromatic ring | -109.9 | -108.0 | 18.9 |
| NCN1CCC(Cl)C1 + chlorine, ClCl → NCN1CCC(Cl)C1Cl + hydrogen chloride, Cl | chlorination of a saturated carbon | -152.3 | -151.0 | 26.5 |
| NCN1CCC(Cl)C1 + chlorine, ClCl → NCN1CC(Cl)CC1Cl + hydrogen chloride, Cl | chlorination of a saturated carbon | -151.7 | -148.9 | 26.1 |
| O=CN1C=CC=CC1 + hydrogen, [H][H] → O=CN1C=CCCC1 | hydrogenation of the C=C bond | -114.9 | -76.4 | 13.4 |
| O=CN1C=CC=CC1 + water, O → O=CN1C=CCC(O)C1 | addition of water to the C=C bond | -38.1 | 10.7 | -1.9 |
| C=CC1C=CNC=C1 + hydrogen, [H][H] → C=CC1C=CNCC1 | hydrogenation of the C=C bond | -96.6 | -57.2 | 10.0 |
| C=CC1C=CNC=C1 + 1,3-butadiene, C=CC=C → C1=CCC(C2C=CNC=C2)CC1 | Diels-Alder reaction with 1,3-butadiene | -168.3 | -104.9 | 18.4 |
| CCOP(=O)(O)O + methane, C → ethane, CC + methyl phosphate, COP(=O)(O)O | exchange of groups with methane | 25.2 | 21.4 | -3.8 |
| CCOP(=O)(O)O + water, O → ethanol, CCO + phosphoric acid, O=P(O)(O)O | hydrolysis of the phosphate | 15.3 | 12.9 | -2.3 |
| N=C(N)CBr + ammonia, N → N=C(N)CN + hydrogen bromide, Br | exchange of bromine for amino | 13.5 | 16.9 | -3.0 |
| N=C(N)CBr + chlorine, ClCl → N=C(N)C(Cl)Br + hydrogen chloride, Cl | chlorination of a saturated carbon | -100.0 | -97.7 | 17.1 |
| CN(C)CC(=O)N(C)C + methane, C → CCN(C)C + N,N-dimethylformamide, CN(C)C=O | exchange of groups with methane | 22.1 | 14.9 | -2.6 |
| CN(C)CC(=O)N(C)C + water, O → CN(C)CC(=O)O + dimethylamine, CNC | hydrolysis of the C(=O)-N bond | 23.5 | 22.8 | -4.0 |